Computed proton affinities of CC(C)(CBr)C(=O)O (isolated molecules, 298.15 K, from a machine-learned potential, ±0.5 kcal/mol)

| ion formed | atom | proton affinity (kcal/mol) |
| --- | --- | --- |
| CC(C)(CBr)C(O)=[OH+] | O | 196.5 |